# Isomers (calculated, isolated molecules, 298.15 K, from a machine-learned potential, ±0.3 kcal/mol)

## C14H17FO

| isomer | relative enthalpy (kcal/mol) |
| --- | --- |
| C=CO[C@H](/C=C\C(C)C)c1ccc(F)cc1 | 1.4 |
| C=CO[C@H](/C=C/C(C)C)c1ccc(F)cc1 | 0.0 |

## C19H35N3S

| isomer | relative enthalpy (kcal/mol) |
| --- | --- |
| CN[C@H]1CNC[C@@H]2CCC[C@H](C[C@H]3CC[C@@H]4NCS[C@H]4CC3)[C@H]21 | 5.8 |
| CN[C@H]1CNC[C@@H]2CCC[C@H](C[C@H]3CC[C@H]4SCN[C@H]4CC3)[C@@H]21 | 2.1 |
| CN[C@H]1CNC[C@H]2CCC[C@H](C[C@H]3CC[C@H]4NCS[C@@H]4CC3)[C@H]21 | 0.0 |
| CN[C@H]1CNC[C@H]2CCC[C@@H](C[C@H]3CC[C@H]4NCS[C@@H]4CC3)[C@@H]21 | 0.0 |

## C6H9ClO2

| isomer | relative enthalpy (kcal/mol) |
| --- | --- |
| O=C[C@H](/C=C/Cl)CCO | 1.2 |
| O=C[C@H](/C=C\Cl)CCO | 0.0 |